**Geometry, computed (isolated molecules, Å, at the energy minimum)**

25
C8H11FN2O2S
N -1.646 2.717 0.384
H -0.597 0.797 -1.189
C -0.350 -2.646 1.573
H -0.360 -3.537 -1.674
H -1.280 -4.259 0.527
O 2.602 0.480 1.464
H 1.095 -1.517 -1.801
F -0.839 -3.051 2.754
H 0.694 -0.982 2.439
H -1.495 3.035 -1.739
H 0.642 1.818 -1.937
S 1.936 0.342 0.212
O 2.639 0.298 -1.028
C 0.950 -1.125 0.297
C -0.657 -3.381 0.439
C 0.449 -1.520 1.535
N 0.885 1.576 0.115
H 0.384 1.738 0.983
H -2.066 3.587 0.681
H -2.401 2.059 0.239
C 0.021 1.694 -1.053
C -0.878 2.899 -0.847
C -0.139 -2.969 -0.782
C 0.667 -1.837 -0.863
H -0.256 3.785 -0.729

Structure: NCCNS(=O)(=O)c1cccc(F)c1

32
C13H14N2O2S
H 2.575 -3.072 -0.347
H 2.318 -1.241 -1.973
C 1.105 -0.023 -0.690
S -0.144 -0.875 3.049
N -1.620 -1.545 2.837
H 0.889 4.475 -1.802
H 0.757 -0.207 -3.368
C 0.989 2.413 -1.235
C 1.836 -1.171 -1.008
H -4.166 -1.014 3.173
C 0.671 1.857 -3.937
H -4.145 -2.214 2.063
C 0.667 -0.976 1.483
C -2.582 -0.915 1.914
C 0.802 0.818 -3.024
H 1.527 -2.895 1.905
H -1.551 -2.552 2.766
C 0.517 0.064 0.574
H 0.597 3.986 -4.211
N -3.950 -1.234 2.210
H -0.055 0.937 0.856
C 1.402 -2.115 1.168
H -2.432 0.157 2.010
C 0.963 1.082 -1.662
O -0.360 0.507 3.326
H -2.375 -1.204 0.882
C 0.859 3.451 -2.148
C 0.699 3.177 -3.502
O 0.549 -1.735 3.951
H 0.539 1.634 -4.987
H 1.135 2.634 -0.186
C 1.986 -2.204 -0.089

Structure: NCNS(=O)(=O)c1cccc(-c2ccccc2)c1

22
C7H9BrN2O2S
H 0.512 0.977 -3.425
H -1.532 2.352 -3.167
C 1.795 -0.259 1.495
C -2.156 1.338 -1.385
C -1.890 0.348 -0.451
H 1.018 -0.817 -1.772
C 0.142 -0.193 -1.666
H -2.571 0.145 0.362
H 1.676 0.732 1.054
H 2.266 -0.910 0.764
S -0.345 -1.632 0.613
N 2.642 -0.146 2.648
C -1.298 1.578 -2.452
H 2.738 -1.041 3.107
C -0.151 0.804 -2.589
Br -3.723 2.372 -1.209
C -0.729 -0.406 -0.603
O -1.573 -2.048 1.204
H -0.138 -0.298 2.358
O 0.563 -2.548 0.006
H 2.273 0.512 3.320
N 0.480 -0.859 1.788

Structure: NCNS(=O)(=O)c1cccc(Br)c1